A distorted molecule: calculated positions (Å) and forces (meV/Å, ±9); atoms in the order of the SMILES, hydrogens last

CS(=O)(=O)[C@H]1O[C@H]1c1ccc(Cl)cc1:

Energy above the relaxed shape: 267 meV

atom x y z Fx Fy Fz
C1 -0.145 -2.023 -0.904 2 -3 34
S2 -1.258 -1.105 -1.914 109 240 -240
O3 -2.198 -2.027 -2.478 -44 -97 -12
O4 -0.517 -0.223 -2.767 56 -61 -70
C5 -2.210 -0.073 -0.806 245 1121 -3708
O6 -2.338 -0.438 0.436 -1050 -2471 4653
C7 -1.660 0.763 0.261 711 1287 -453
C8 -0.215 0.829 0.607 -34 -36 -31
C9 0.685 1.469 -0.243 -10 -10 28
C10 2.033 1.536 0.087 -19 18 -37
C11 2.469 0.959 1.272 -8 -25 43
Cl12 4.148 1.025 1.682 1 5 0
C13 1.584 0.322 2.133 22 0 3
C14 0.238 0.262 1.795 34 -3 0
H15 0.622 -1.371 -0.500 -5 -8 -8
H16 0.285 -2.754 -1.586 -3 -9 6
H17 -0.708 -2.519 -0.118 10 -14 3
H18 -3.122 0.218 -1.321 21 101 -280
H19 -2.248 1.639 0.515 -36 -16 32
H20 0.340 1.884 -1.181 0 -12 12
H21 2.741 2.016 -0.572 2 0 5
H22 1.948 -0.118 3.049 -3 -3 -2
H23 -0.461 -0.244 2.445 -6 -7 22

Bond to hydrogen, length, relaxed length, force on H away from its neighbour:
C1–H15 1.085 1.085 -11
C1–H16 1.088 1.088 1
C1–H17 1.087 1.087 3
C5–H18 1.087 1.087 142
C7–H19 1.085 1.085 14
C9–H20 1.082 1.082 -15
C10–H21 1.080 1.080 -2
C13–H22 1.079 1.079 -1
C14–H23 1.080 1.080 20